Calculated conformers (gas phase, atoms numbered as in the SMILES, hydrogens last, machine-learned potential, ±0.4 kJ/mol)

O=C(COC(F)(F)F)NCOc1ccccc1:

{"conformer": "1", "shape": "O1-C2-C3-O4 172°; C2-C3-O4-C5 162°; C3-O4-C5-F6 177°; O1-C2-N9-C10 3°; C2-N9-C10-O11 120°", "relative_energy_kj_per_mol": 0.00}
{"conformer": "2", "shape": "O1-C2-C3-O4 -173°; C2-C3-O4-C5 -172°; C3-O4-C5-F6 63°; O1-C2-N9-C10 7°; C2-N9-C10-O11 95°", "relative_energy_kj_per_mol": 7.35}
{"conformer": "3", "shape": "O1-C2-C3-O4 175°; C2-C3-O4-C5 -105°; C3-O4-C5-F6 56°; O1-C2-N9-C10 6°; C2-N9-C10-O11 93°", "relative_energy_kj_per_mol": 7.82}

O=C(COC(F)(F)F)NC[N+](=O)[O-]:

{"conformer": "1", "shape": "O1-C2-C3-O4 179°; C2-C3-O4-C5 177°; C3-O4-C5-F6 -60°; O1-C2-N9-C10 10°; C2-N9-C10-N11 81°", "relative_energy_kj_per_mol": 0.00}
{"conformer": "2", "shape": "O1-C2-C3-O4 172°; C2-C3-O4-C5 -102°; C3-O4-C5-F6 -65°; O1-C2-N9-C10 10°; C2-N9-C10-N11 80°", "relative_energy_kj_per_mol": 1.64}
{"conformer": "3", "shape": "O1-C2-C3-O4 -176°; C2-C3-O4-C5 107°; C3-O4-C5-F6 -57°; O1-C2-N9-C10 10°; C2-N9-C10-N11 81°", "relative_energy_kj_per_mol": 3.00}

O=C(COP(=O)(O)O)NCCO:

{"conformer": "1", "shape": "O1-C2-C3-O4 21°; C2-C3-O4-P5 -80°; C3-O4-P5-O6 -33°; O4-P5-O7-H15 -43°; O4-P5-O8-H16 104°; hydrogen bond O7-H···O1 1.77 Å", "relative_energy_kj_per_mol": 0.00}
{"conformer": "2", "shape": "O1-C2-C3-O4 -152°; C2-C3-O4-P5 82°; C3-O4-P5-O6 160°; O4-P5-O7-H15 131°; O4-P5-O8-H16 65°; hydrogen bond O8-H···O12 1.75 Å; hydrogen bond O12-H···O1 2.15 Å", "relative_energy_kj_per_mol": 0.44}
{"conformer": "3", "shape": "O1-C2-C3-O4 0°; C2-C3-O4-P5 68°; C3-O4-P5-O6 27°; O4-P5-O7-H15 -104°; O4-P5-O8-H16 47°; hydrogen bond O8-H···O1 1.83 Å", "relative_energy_kj_per_mol": 7.04}
{"conformer": "4", "shape": "O1-C2-C3-O4 151°; C2-C3-O4-P5 90°; C3-O4-P5-O6 -64°; O4-P5-O7-H15 -147°; O4-P5-O8-H16 -48°; hydrogen bond N9-H···O6 1.95 Å; hydrogen bond O12-H···O1 1.92 Å", "relative_energy_kj_per_mol": 7.16}
{"conformer": "5", "shape": "O1-C2-C3-O4 15°; C2-C3-O4-P5 60°; C3-O4-P5-O6 24°; O4-P5-O7-H15 51°; O4-P5-O8-H16 79°; hydrogen bond O7-H···O1 1.86 Å", "relative_energy_kj_per_mol": 9.50}

O=C(COP(=O)(O)O)NCCc1ccccc1:

{"conformer": "1", "shape": "O1-C2-C3-O4 -10°; C2-C3-O4-P5 -62°; C3-O4-P5-O6 -26°; O4-P5-O7-H20 -49°; O4-P5-O8-H21 104°; hydrogen bond O7-H···O1 1.84 Å", "relative_energy_kj_per_mol": 0.00}
{"conformer": "2", "shape": "O1-C2-C3-O4 -1°; C2-C3-O4-P5 -67°; C3-O4-P5-O6 -27°; O4-P5-O7-H20 -47°; O4-P5-O8-H21 104°; hydrogen bond O7-H···O1 1.82 Å", "relative_energy_kj_per_mol": 0.08}
{"conformer": "3", "shape": "O1-C2-C3-O4 45°; C2-C3-O4-P5 -95°; C3-O4-P5-O6 -179°; O4-P5-O7-H20 -104°; O4-P5-O8-H21 15°; hydrogen bond O8-H···O1 1.67 Å", "relative_energy_kj_per_mol": 13.12}
{"conformer": "4", "shape": "O1-C2-C3-O4 -166°; C2-C3-O4-P5 88°; C3-O4-P5-O6 -42°; O4-P5-O7-H20 -151°; O4-P5-O8-H21 93°", "relative_energy_kj_per_mol": 16.35}
{"conformer": "5", "shape": "O1-C2-C3-O4 -175°; C2-C3-O4-P5 176°; C3-O4-P5-O6 55°; O4-P5-O7-H20 -112°; O4-P5-O8-H21 152°", "relative_energy_kj_per_mol": 22.42}